Distorted molecules, computed forces (hartree/bohr, ±0.00018) and positions (bohr). Atoms in the order of the SMILES, hydrogens last

**CO[C@@H](c1ccccc1)[S@](C)=O**

Energy above the relaxed shape: 0.1593 hartree

atom Fx Fy Fz x y z
C1 -0.0113 -0.0505 0.1256 -4.556 -2.121 -2.703
O2 0.0067 0.0562 -0.0652 -2.300 -3.145 -1.025
C3 -0.0127 -0.0740 0.0066 -0.131 -1.507 -1.972
C4 -0.0326 0.0281 0.0628 0.158 0.781 -0.678
C5 0.0109 0.0195 0.0194 1.803 2.658 -1.356
C6 -0.0909 -0.0693 0.0578 2.342 4.780 0.065
C7 -0.0035 -0.1235 -0.0852 0.995 5.247 2.369
C8 -0.0393 -0.0188 -0.0084 -0.698 3.412 3.145
C9 -0.0246 0.0435 0.0688 -1.130 1.092 1.598
S10 0.0162 0.0021 -0.0360 2.590 -3.626 -1.406
C11 0.2287 0.0759 0.0320 1.873 -4.054 1.772
O12 -0.0423 -0.0175 0.0227 5.055 -2.174 -1.882
H13 0.0038 0.0034 -0.0189 -4.899 -0.227 -1.975
H14 0.0252 0.0233 -0.0306 -6.139 -3.372 -1.782
H15 0.0031 0.0002 -0.0449 -4.085 -2.589 -4.523
H16 -0.0140 0.0019 -0.0251 0.050 -1.360 -3.958
H17 0.0244 -0.0063 -0.0429 2.882 2.381 -2.935
H18 0.0728 0.0718 -0.0361 3.578 5.974 -0.556
H19 0.0120 0.1121 0.0626 1.158 6.880 3.107
H20 0.0325 -0.0150 -0.0270 -2.134 3.881 4.743
H21 0.0342 0.0124 -0.0324 -2.684 -0.117 2.565
H22 -0.0282 -0.0590 -0.0299 2.574 -1.998 2.882
H23 -0.1064 -0.0490 0.0320 0.327 -4.763 2.388
H24 -0.0648 0.0326 -0.0077 3.883 -5.395 2.302

**CN(C)C(=O)/C=C\[C@@H](O)[Si](C)(C)C**

Energy above the relaxed shape: 0.0189 hartree

atom Fx Fy Fz x y z
C1 -0.0002 -0.0003 -0.0003 4.812 -2.727 -5.520
N2 -0.0005 0.0003 0.0003 4.973 -1.886 -2.921
C3 0.0006 -0.0002 0.0000 7.420 -2.162 -1.727
C4 0.0004 0.0000 0.0003 2.977 -1.101 -1.520
O5 0.0000 -0.0001 -0.0003 3.201 -0.732 0.777
C6 0.0000 0.0002 -0.0006 0.600 -0.553 -2.896
C7 0.0002 -0.0004 0.0001 -1.744 -0.586 -1.919
C8 -0.0001 -0.0002 -0.0020 -2.688 -1.286 0.628
O9 -0.0001 0.0006 -0.0002 -1.146 -2.912 2.094
Si10 0.0027 -0.0097 0.0128 -3.570 1.660 2.544
C11 -0.1079 0.1074 -0.0768 -5.026 0.348 5.579
C12 -0.0034 -0.0013 0.0037 -5.770 3.676 0.643
C13 0.0002 0.0012 -0.0014 -0.654 3.460 3.337
H14 0.0001 0.0001 0.0000 5.881 -4.477 -5.719
H15 0.0000 0.0000 -0.0001 5.608 -1.331 -6.815
H16 0.0002 0.0001 0.0000 2.870 -3.115 -6.043
H17 -0.0003 -0.0001 0.0002 8.872 -1.396 -2.973
H18 -0.0001 0.0003 0.0000 7.841 -4.149 -1.366
H19 -0.0001 -0.0001 -0.0001 7.416 -1.145 0.051
H20 0.0000 -0.0001 0.0003 0.792 0.057 -4.838
H21 0.0000 0.0000 0.0000 -3.236 0.052 -3.177
H22 0.0001 0.0002 0.0003 -4.469 -2.303 0.341
H23 0.0000 0.0000 0.0001 0.537 -2.172 2.099
H24 0.0250 0.0013 0.0091 -6.928 -0.480 5.009
H25 0.0130 -0.0226 -0.0068 -5.631 2.071 6.721
H26 0.0688 -0.0767 0.0610 -3.947 -0.807 6.468
H27 0.0010 -0.0007 0.0007 -4.852 4.407 -1.052
H28 0.0003 0.0005 -0.0001 -7.446 2.623 0.059
H29 -0.0002 0.0001 -0.0004 -6.410 5.292 1.754
H30 0.0001 0.0000 -0.0001 -1.124 5.099 4.499
H31 -0.0003 -0.0003 0.0000 0.687 2.293 4.375
H32 0.0004 0.0004 0.0000 0.299 4.123 1.635

**CS(=O)(=O)/N=C\C=C\C(F)(F)F**

Energy above the relaxed shape: 0.0082 hartree

atom Fx Fy Fz x y z
C1 -0.0499 -0.0181 0.0009 -0.593 -4.857 -4.732
S2 0.0217 0.0221 0.0070 -0.287 -3.236 -1.904
O3 -0.0239 -0.0014 -0.0011 2.271 -3.622 -1.002
O4 0.0093 -0.0062 -0.0042 -2.458 -3.577 -0.315
N5 0.0026 0.0190 0.0264 -0.434 -0.251 -3.109
C6 -0.0034 -0.0379 -0.0249 -0.190 1.625 -1.504
C7 -0.0056 -0.0284 -0.0007 0.215 1.531 1.206
C8 0.0009 0.0439 -0.0073 0.320 3.680 2.449
C9 0.0046 0.0107 0.0097 0.726 3.879 5.222
F10 -0.0067 -0.0078 -0.0034 2.887 5.154 5.725
F11 0.0010 -0.0042 -0.0042 -1.126 5.201 6.348
F12 0.0011 0.0011 0.0000 0.860 1.636 6.338
H13 0.0174 0.0082 -0.0148 0.895 -4.387 -5.957
H14 0.0045 0.0017 0.0031 -0.599 -6.875 -4.314
H15 0.0217 0.0009 0.0057 -2.515 -4.443 -5.535
H16 0.0001 0.0098 -0.0044 -0.329 3.467 -2.332
H17 0.0022 0.0090 -0.0049 0.290 -0.295 2.179
H18 0.0024 -0.0223 0.0172 0.170 5.530 1.392